Heats of reaction (calculated, isolated molecules, 298.15 K, from a machine-learned potential, ±0.7 kcal/mol):

reaction: ΔH (kcal/mol); ΔG (kcal/mol)
Fc1cnc(Cl)cn1 + chlorine (ClCl) → Fc1ncc(Cl)nc1Cl + hydrogen chloride (Cl): -27.3; -26.8
Fc1cnc(F)cn1 + nitric acid (O[N+](=O)[O-]) → O=[N+]([O-])c1nc(F)cnc1F + water (O): -19.3; -18.6
Fc1cnc(S)cn1 + nitric acid (O[N+](=O)[O-]) → O=[N+]([O-])c1nc(S)cnc1F + water (O): -20.6; -19.4
N#Cc1cnc(N)cn1 + nitric acid (O[N+](=O)[O-]) → N#Cc1cnc(N)c([N+](=O)[O-])n1 + water (O): -27.2; -25.7